Acidities, calculated (isolated molecules, 298.15 K, machine-learned potential, ±2 kJ/mol)

COC1CC(C(=O)O)CO1

ion formed: atom, deprotonation enthalpy (kJ/mol)
COC1CC(C(=O)[O-])CO1: O, 1423.4
COC1C[C-](C(=O)O)CO1: C, 1521.9

COC1CC(C=O)CO1

COC1C[C-](C=O)CO1: C, 1498.1

COC1CC(N)CO1

COC1CC([NH-])CO1: N, 1628.7

COC1CC(OC(C)=O)CO1

[CH2-]C(=O)OC1COC(OC)C1: C, 1538.9

COC1CC(S(C)(=O)=O)CO1

COC1C[C-](S(C)(=O)=O)CO1: C, 1517.2
[CH2-]S(=O)(=O)C1COC(OC)C1: C, 1519.1